# Calculated deprotonation enthalpies of COP(=O)(OC)OCCCCC(C)=O (gas phase, 298.15 K, ±0.03 eV)

| ion formed | atom | deprotonation enthalpy (eV) |
| --- | --- | --- |
| COP(=O)(OC)OCCC[CH-]C(C)=O | C | 15.464 |
| [CH2-]C(=O)CCCCOP(=O)(OC)OC | C | 15.545 |